Proton affinities, computed (isolated molecules, 298.15 K, ±2 kJ/mol):

**CN(C)CC(=O)C=CC[N+](=O)[O-]**

{"ion_formed": "C[NH+](C)CC(=O)C=CC[N+](=O)[O-]", "atom": "N", "proton_affinity_kj_per_mol": 953.4}

**CN(C)CC=CC(=O)CC#N**

{"ion_formed": "C[NH+](C)CC=CC(=O)CC#N", "atom": "N", "proton_affinity_kj_per_mol": 961.1}
{"ion_formed": "CN(C)CC=CC(=O)CC#[NH+]", "atom": "N", "proton_affinity_kj_per_mol": 802.8}

**CN(C)CC=CC(=O)CC(=O)O**

{"ion_formed": "C[NH+](C)CC=CC(=O)CC(=O)O", "atom": "N", "proton_affinity_kj_per_mol": 991.0}